# Computed reaction thermochemistry (gas phase, 298.15 K, ±0.7 kcal/mol)

reaction: ΔH (kcal/mol); Gibbs energy of reaction (kcal/mol)
CCC1CCOC1 + O=C=O ⇌ CCC1COC(C(=O)O)C1: 4.1; 15.5
CCC1COC(C(=O)OC)C1 + O ⇌ CCC1COC(C(=O)O)C1 + CO: 3.4; 2.4
CC + CC1COC(C(=O)O)C1 ⇌ CCC1COC(C(=O)O)C1 + C: -2.6; -1.8
CCC1COC(Cl)(C(=O)O)C1 + Cl ⇌ CCC1COC(C(=O)O)C1 + ClCl: 29.9; 29.5
Nc1ccc(C(CCCl)C(=O)O)c(Cl)c1 + Cl ⇌ Nc1ccc(C(CCCl)C(=O)O)cc1 + ClCl: 28.6; 27.9
Cc1ccc(N)cc1 + O=C(O)CCCCl ⇌ Nc1ccc(C(CCCl)C(=O)O)cc1 + C: -3.9; -0.5
Nc1ccc(C(CCCl)C(=O)O)c([N+](=O)[O-])c1 + O ⇌ Nc1ccc(C(CCCl)C(=O)O)cc1 + O[N+](=O)[O-]: 26.1; 24.1
COC(=O)C(CCCl)c1ccc(N)cc1 + O ⇌ Nc1ccc(C(CCCl)C(=O)O)cc1 + CO: 5.1; 3.9
C=[N+]=[N-] + CCC(O)CC(F)(F)F ⇌ [N-]=[N+]=CCC(O)CC(F)(F)F + C: -2.3; -0.9
OCCC(O)CC(F)(F)F + N#N ⇌ [N-]=[N+]=CCC(O)CC(F)(F)F + O: 59.1; 57.8
CCC=[N+]=[N-] + OCCC(F)(F)F ⇌ [N-]=[N+]=CCC(O)CC(F)(F)F + C: -6.6; -3.9
[N-]=[N+]=CCC(O)C(Cl)C(F)(F)F + Cl ⇌ [N-]=[N+]=CCC(O)CC(F)(F)F + ClCl: 24.5; 23.3
CNC(=O)N(OC)OC(C)=O + O ⇌ CON(OC(C)=O)C(=O)O + CN: 10.9; 10.6
CC(=O)ON(OCCl)C(=O)O + Cl ⇌ CON(OC(C)=O)C(=O)O + ClCl: 28.9; 28.2
CC + CON(OC=O)C(=O)O ⇌ CON(OC(C)=O)C(=O)O + C: -11.0; -10.7
CONOC(C)=O + O=C(O)O ⇌ CON(OC(C)=O)C(=O)O + O: 7.3; 8.5
COC(=O)CC(O)C(O)Cl + Cl ⇌ COC(=O)CC(O)CO + ClCl: 32.7; 31.4
COC(=O)CC(=O)CO + [H][H] ⇌ COC(=O)CC(O)CO: -18.8; -9.8
CC(O)CO + COC(C)=O ⇌ COC(=O)CC(O)CO + C: -4.8; -1.5
COC(=O)CC(O)C=O + [H][H] ⇌ COC(=O)CC(O)CO: -20.3; -11.3
N#CCC1CC1C(Br)C(Br)c1ccc(C#N)cc1 ⇌ N#CCC1CC1C=Cc1ccc(C#N)cc1 + BrBr: 25.8; 13.9
N#CCC1CC1C(Br)Cc1ccc(C#N)cc1 ⇌ N#CCC1CC1C=Cc1ccc(C#N)cc1 + Br: 16.0; 4.8
N#CCC1CC1(Cl)C=Cc1ccc(C#N)cc1 + Cl ⇌ N#CCC1CC1C=Cc1ccc(C#N)cc1 + ClCl: 27.9; 27.3
N#CCCCCC=Cc1ccc(C#N)cc1 ⇌ N#CCC1CC1C=Cc1ccc(C#N)cc1 + [H][H]: 34.9; 26.6
CS(=O)C1(Cl)CN1 + Cl ⇌ CS(=O)C1CN1 + ClCl: 29.1; 28.5
CS(=O)C1NC1Cl + Cl ⇌ CS(=O)C1CN1 + ClCl: 28.6; 28.2
Nc1cc2c(Cl)cc(O)cc2o1 + Cl ⇌ Nc1cc2ccc(O)cc2o1 + ClCl: 29.7; 29.3
Nc1cc2c([N+](=O)[O-])cc(O)cc2o1 + O ⇌ Nc1cc2ccc(O)cc2o1 + O[N+](=O)[O-]: 31.9; 30.4
Nc1cc2cc(Cl)c(O)cc2o1 + Cl ⇌ Nc1cc2ccc(O)cc2o1 + ClCl: 30.6; 29.9
Nc1cc2cc([N+](=O)[O-])c(O)cc2o1 + O ⇌ Nc1cc2ccc(O)cc2o1 + O[N+](=O)[O-]: 34.9; 32.9
O=C(NCCl)OCCc1ccccc1 + Br ⇌ O=C(NCBr)OCCc1ccccc1 + Cl: -1.7; -1.4
O=C(NCBr)OC(Cl)Cc1ccccc1 + Cl ⇌ O=C(NCBr)OCCc1ccccc1 + ClCl: 30.9; 30.3
O=C(NCBr)OCCc1ccccc1[N+](=O)[O-] + O ⇌ O=C(NCBr)OCCc1ccccc1 + O[N+](=O)[O-]: 28.7; 26.1
O=C(NCBr)OCCc1cccc(Cl)c1 + Cl ⇌ O=C(NCBr)OCCc1ccccc1 + ClCl: 29.7; 28.4
NC(=O)c1ccc(CCl)o1 + Cl ⇌ Cc1ccc(C(N)=O)o1 + ClCl: 25.2; 24.3
Cc1oc(C(N)=O)cc1Cl + Cl ⇌ Cc1ccc(C(N)=O)o1 + ClCl: 26.4; 25.9
Cc1oc(C(N)=O)cc1[N+](=O)[O-] + O ⇌ Cc1ccc(C(N)=O)o1 + O[N+](=O)[O-]: 26.8; 25.5
Cc1ccc(C(=O)O)o1 + N ⇌ Cc1ccc(C(N)=O)o1 + O: -3.1; -3.8
CC + CNc1cccc(CO)c1 ⇌ CCNc1cccc(CO)c1 + C: -4.5; -3.8
CCNc1cc(Cl)cc(CO)c1 + Cl ⇌ CCNc1cccc(CO)c1 + ClCl: 29.9; 29.4
CCNc1cc(CO)cc([N+](=O)[O-])c1 + O ⇌ CCNc1cccc(CO)c1 + O[N+](=O)[O-]: 31.5; 30.0
CCNc1cc(CO)ccc1Cl + Cl ⇌ CCNc1cccc(CO)c1 + ClCl: 30.6; 30.0